Calculated positions (Å) and forces (eV/Å, ±0.009), one bond to hydrogen stretched or pressed. Atoms in the order of the SMILES, hydrogens last

molecule	bond	relaxed length (Å)	length (Å)	force on H, away from its neighbour (eV/Å)	energy above the relaxed shape (eV)
C=C(/C=C\COC)[S@](C)=O	C7–H18	1.095	1.422	-4.221	0.946
C=CCCOC(=O)OCc1ccncc1	C14–H27	1.082	0.952	6.694	0.384
COCCC(=O)SCCc1ccccc1	C3–H20	1.096	1.424	-4.148	0.934
COCC[SiH2]O	C4–H12	1.093	1.202	-2.603	0.158
C=C[C@H](N/C=C\C1CC1)c1ccc(Cl)cc1	C1–H18	1.080	1.188	-2.812	0.168
C=CCS/C=C\C(C)=O	C6–H16	1.082	1.298	-4.158	0.550

## C=C(/C=C\COC)[S@](C)=O

atom	x (Å)	y (Å)	z (Å)	Fx (eV/Å)	Fy (eV/Å)	Fz (eV/Å)
C1	1.925	0.063	1.081	-0.015	0.005	-0.022
C2	1.548	-0.770	0.109	-0.009	0.014	0.004
C3	1.019	-0.440	-1.215	0.003	-0.010	0.010
C4	0.121	0.516	-1.485	-0.009	-0.009	-0.017
C5	-0.519	1.434	-0.500	0.116	-0.080	0.032
O6	-1.841	1.670	-0.932	-0.194	0.617	0.364
C7	-2.501	2.580	-0.081	1.780	2.628	-0.321
S8	1.808	-2.524	0.408	0.005	0.010	-0.002
C9	0.063	-2.956	0.474	-0.008	0.001	0.011
O10	2.330	-2.673	1.784	0.002	-0.003	0.001
H11	2.309	-0.343	2.008	0.004	0.001	0.001
H12	1.883	1.134	0.947	0.006	-0.016	0.002
H13	1.374	-1.056	-2.034	0.002	0.006	0.000
H14	-0.198	0.657	-2.511	0.007	-0.001	0.007
H15	0.029	2.386	-0.450	-0.072	0.008	-0.015
H16	-0.511	1.000	0.507	0.000	0.010	-0.007
H17	-2.547	2.199	0.944	0.224	0.286	-0.002
H18	-1.840	3.839	-0.070	-1.982	-3.727	0.024
H19	-3.509	2.707	-0.462	0.137	0.267	-0.064
H20	-0.415	-2.696	-0.469	-0.001	-0.003	-0.005
H21	-0.384	-2.412	1.303	0.001	-0.002	-0.001
H22	0.011	-4.028	0.645	0.000	-0.003	-0.002

## C=CCCOC(=O)OCc1ccncc1

atom	x (Å)	y (Å)	z (Å)	Fx (eV/Å)	Fy (eV/Å)	Fz (eV/Å)
C1	0.034	-1.167	-4.867	-0.007	-0.002	0.001
C2	-0.630	-1.025	-3.721	-0.014	0.000	-0.036
C3	0.014	-0.980	-2.372	-0.025	0.010	0.026
C4	-0.418	-2.175	-1.539	0.030	-0.015	-0.001
O5	0.161	-2.132	-0.222	-0.015	0.003	-0.002
C6	-0.469	-1.336	0.635	-0.005	0.011	-0.008
O7	-1.461	-0.691	0.416	0.006	-0.003	0.001
O8	0.186	-1.383	1.799	0.003	-0.014	-0.006
C9	-0.321	-0.475	2.790	0.001	-0.010	0.005
C10	0.146	0.926	2.526	-0.007	0.004	0.000
C11	1.507	1.215	2.444	-0.045	-0.011	0.005
C12	1.900	2.522	2.198	0.025	0.069	-0.004
N13	1.046	3.538	2.039	0.140	-0.086	0.004
C14	-0.254	3.250	2.118	3.968	-5.035	0.851
C15	-0.750	1.971	2.352	0.120	-0.044	-0.001
H16	1.113	-1.245	-4.883	0.005	-0.001	0.003
H17	-0.480	-1.199	-5.817	0.002	0.001	0.014
H18	-1.712	-0.947	-3.742	0.013	0.003	0.002
H19	-0.285	-0.070	-1.847	0.010	-0.013	-0.005
H20	1.100	-0.979	-2.469	0.013	0.000	-0.002
H21	-1.501	-2.218	-1.451	-0.008	0.002	0.003
H22	-0.048	-3.102	-1.969	-0.010	0.011	0.005
H23	-1.407	-0.525	2.812	0.005	0.000	0.004
H24	0.085	-0.850	3.726	-0.001	-0.003	-0.003
H25	2.245	0.434	2.560	0.011	-0.006	0.001
H26	2.951	2.772	2.128	-0.014	-0.012	0.003
H27	-0.852	3.980	1.995	-4.193	5.146	-0.861
H28	-1.816	1.794	2.379	-0.010	-0.002	0.002

## COCCC(=O)SCCc1ccccc1

atom	x (Å)	y (Å)	z (Å)	Fx (eV/Å)	Fy (eV/Å)	Fz (eV/Å)
C1	0.613	-2.907	-1.962	-0.088	-0.015	-0.093
O2	1.197	-2.095	-0.968	0.684	-0.131	-0.091
C3	2.566	-1.871	-1.226	1.204	-2.854	0.278
C4	3.090	-0.933	-0.159	0.109	-0.323	0.058
C5	2.385	0.402	-0.269	-0.046	-0.019	0.034
O6	2.366	1.044	-1.292	-0.002	0.040	-0.072
S7	1.586	0.906	1.219	0.006	-0.003	-0.012
C8	0.774	2.402	0.616	0.008	0.006	0.014
C9	-0.442	2.111	-0.267	-0.001	0.019	0.010
C10	-1.527	1.363	0.455	-0.020	-0.009	0.008
C11	-1.615	-0.027	0.372	0.015	0.006	-0.012
C12	-2.599	-0.716	1.071	-0.028	-0.031	0.016
C13	-3.508	-0.026	1.866	0.023	0.029	-0.017
C14	-3.427	1.360	1.958	-0.015	-0.037	0.015
C15	-2.443	2.045	1.256	0.005	0.046	-0.007
H16	-0.432	-3.044	-1.698	-0.001	0.026	0.011
H17	0.678	-2.433	-2.945	0.001	-0.005	0.011
H18	1.103	-3.884	-2.011	0.034	0.018	0.043
H19	2.696	-1.416	-2.213	0.137	-0.340	-0.016
H20	3.282	-3.102	-1.198	-2.057	3.600	-0.134
H21	2.950	-1.367	0.830	0.001	0.022	-0.013
H22	4.154	-0.759	-0.320	0.014	-0.007	-0.007
H23	0.482	2.951	1.512	0.007	-0.006	-0.013
H24	1.517	2.980	0.070	0.000	-0.002	0.000
H25	-0.827	3.070	-0.620	0.003	-0.006	0.005
H26	-0.111	1.554	-1.141	0.003	-0.011	-0.015
H27	-0.899	-0.569	-0.234	-0.001	-0.003	0.000
H28	-2.656	-1.794	0.999	0.008	0.020	-0.001
H29	-4.274	-0.562	2.408	-0.005	-0.007	0.007
H30	-4.131	1.905	2.572	0.000	0.001	-0.007
H31	-2.388	3.126	1.325	0.001	-0.023	-0.003

## COCC[SiH2]O

atom	x (Å)	y (Å)	z (Å)	Fx (eV/Å)	Fy (eV/Å)	Fz (eV/Å)
C1	-0.089	0.883	2.165	-0.003	0.015	-0.028
O2	-0.392	0.309	0.912	-0.001	0.015	0.012
C3	0.599	-0.628	0.511	-0.096	-0.081	0.039
C4	0.199	-1.205	-0.834	-1.845	-1.379	0.250
Si5	-0.206	0.132	-2.081	-0.095	-0.047	0.023
O6	-1.570	0.934	-1.657	0.015	0.006	-0.011
H7	0.874	1.402	2.134	-0.002	-0.003	0.007
H8	-0.874	1.598	2.395	0.004	-0.008	0.000
H9	-0.056	0.119	2.945	0.009	-0.009	0.009
H10	0.688	-1.406	1.278	0.008	0.015	-0.006
H11	1.566	-0.117	0.438	-0.002	-0.008	-0.030
H12	-0.752	-1.928	-0.703	2.062	1.562	-0.292
H13	1.018	-1.818	-1.217	-0.067	-0.070	0.022
H14	-0.445	-0.447	-3.413	0.006	-0.002	-0.007
H15	0.965	1.038	-2.154	0.007	-0.005	0.010
H16	-1.613	1.066	-0.706	-0.002	-0.001	0.001

## C=C[C@H](N/C=C\C1CC1)c1ccc(Cl)cc1

atom	x (Å)	y (Å)	z (Å)	Fx (eV/Å)	Fy (eV/Å)	Fz (eV/Å)
C1	-2.560	-1.451	-1.538	-1.617	-0.017	-2.008
C2	-1.423	-0.760	-1.594	-0.105	0.002	-0.124
C3	-0.424	-0.710	-0.474	0.015	-0.006	0.014
N4	-0.280	0.679	-0.051	0.007	-0.024	-0.016
C5	0.492	0.929	1.080	0.001	0.017	0.033
C6	0.263	1.919	1.955	0.011	-0.032	-0.034
C7	-0.896	2.840	1.849	-0.007	0.027	-0.006
C8	-1.753	3.092	3.055	0.014	-0.036	0.016
C9	-2.301	2.281	1.915	-0.012	0.010	-0.002
C10	0.900	-1.284	-0.940	-0.018	0.014	0.001
C11	1.156	-2.642	-0.776	0.031	-0.027	-0.013
C12	2.331	-3.212	-1.251	-0.014	0.025	0.015
C13	3.257	-2.403	-1.895	0.007	-0.022	-0.011
Cl14	4.729	-3.099	-2.488	-0.006	0.003	0.004
C15	3.026	-1.046	-2.069	-0.023	0.023	0.021
C16	1.844	-0.492	-1.588	0.022	0.008	-0.020
H17	-2.824	-2.022	-0.657	-0.075	-0.010	-0.065
H18	-3.319	-1.472	-2.452	1.794	0.047	2.165
H19	-1.163	-0.190	-2.480	0.006	-0.002	0.005
H20	-0.796	-1.343	0.342	-0.001	-0.008	0.012
H21	-1.167	1.160	-0.023	-0.018	0.013	0.002
H22	1.351	0.279	1.192	0.000	0.002	0.000
H23	0.977	2.069	2.753	-0.004	0.007	0.007
H24	-0.774	3.688	1.185	0.001	-0.018	0.011
H25	-1.490	2.560	3.958	-0.004	0.008	-0.010
H26	-2.147	4.085	3.205	-0.002	0.014	-0.002
H27	-3.063	2.729	1.296	0.002	-0.002	0.000
H28	-2.399	1.216	2.070	0.006	0.001	0.002
H29	0.429	-3.268	-0.273	-0.006	-0.001	0.003
H30	2.532	-4.265	-1.122	0.000	0.000	-0.001
H31	3.763	-0.434	-2.567	-0.002	-0.003	-0.001
H32	1.657	0.567	-1.705	-0.002	-0.015	0.000

## C=CCS/C=C\C(C)=O

atom	x (Å)	y (Å)	z (Å)	Fx (eV/Å)	Fy (eV/Å)	Fz (eV/Å)
C1	0.748	2.506	2.143	-0.030	0.004	0.014
C2	0.403	1.231	2.323	0.014	0.025	-0.004
C3	1.211	0.084	1.821	0.011	0.034	-0.019
S4	0.311	-0.928	0.606	-0.003	-0.038	0.001
C5	0.125	0.255	-0.658	0.007	0.198	-0.114
C6	-0.443	0.126	-1.870	-0.004	3.044	-2.149
C7	-1.084	-1.052	-2.485	-0.054	0.227	-0.285
C8	-1.154	-2.353	-1.731	0.042	0.038	0.035
O9	-1.553	-0.949	-3.606	0.009	-0.075	0.068
H10	1.663	2.773	1.630	0.005	-0.005	-0.003
H11	0.131	3.312	2.512	0.019	-0.024	-0.005
H12	-0.519	0.982	2.833	-0.005	0.002	0.000
H13	1.440	-0.620	2.620	0.001	-0.014	0.003
H14	2.150	0.419	1.381	-0.014	-0.008	0.008
H15	0.525	1.227	-0.390	-0.004	-0.025	0.012
H16	-0.455	1.174	-2.636	0.024	-3.373	2.432
H17	-0.150	-2.711	-1.500	0.003	-0.005	0.009
H18	-1.676	-2.219	-0.783	-0.014	-0.007	0.011
H19	-1.675	-3.082	-2.341	-0.007	0.003	-0.013